**Conformers, computed (gas phase, atoms numbered as in the SMILES, hydrogens last, machine-learned potential, ±0.1 kcal/mol)**

OCc1c[nH]c(Cl)n1

{"conformer": "1", "shape": "H9-O1-C2-C3 48°; O1-C2-C3-C4 122°", "delta_e_kcal_per_mol": 0.00}
{"conformer": "2", "shape": "H9-O1-C2-C3 179°; O1-C2-C3-C4 -1°", "delta_e_kcal_per_mol": 1.16}

OCc1c[nH]c(S)n1

{"conformer": "1", "shape": "H9-O1-C2-C3 46°; O1-C2-C3-C4 124°; N5-C6-S7-H14 -172°", "delta_e_kcal_per_mol": 0.00}
{"conformer": "2", "shape": "H9-O1-C2-C3 47°; O1-C2-C3-C4 124°; N5-C6-S7-H14 2°", "delta_e_kcal_per_mol": 1.35}
{"conformer": "3", "shape": "H9-O1-C2-C3 179°; O1-C2-C3-C4 -1°; N5-C6-S7-H14 179°", "delta_e_kcal_per_mol": 1.36}
{"conformer": "4", "shape": "H9-O1-C2-C3 179°; O1-C2-C3-C4 0°; N5-C6-S7-H14 -2°", "delta_e_kcal_per_mol": 2.73}

OCc1nc(C2CC2)c[nH]1

{"conformer": "1", "shape": "H11-O1-C2-C3 69°; O1-C2-C3-N4 -147°; N4-C5-C6-C7 -34°", "delta_e_kcal_per_mol": 0.00}
{"conformer": "2", "shape": "H11-O1-C2-C3 -174°; O1-C2-C3-N4 -172°; N4-C5-C6-C7 -35°", "delta_e_kcal_per_mol": 0.25}
{"conformer": "3", "shape": "H11-O1-C2-C3 -174°; O1-C2-C3-N4 -172°; N4-C5-C6-C7 -164°", "delta_e_kcal_per_mol": 1.78}
{"conformer": "4", "shape": "H11-O1-C2-C3 -68°; O1-C2-C3-N4 146°; N4-C5-C6-C7 142°", "delta_e_kcal_per_mol": 1.99}

OCc1ncc[nH]1

{"conformer": "1", "shape": "H8-O1-C2-C3 68°; O1-C2-C3-N4 -145°", "delta_e_kcal_per_mol": 0.00}
{"conformer": "2", "shape": "H8-O1-C2-C3 -178°; O1-C2-C3-N4 -180°", "delta_e_kcal_per_mol": 0.21}

Oc1c[nH]c(Cl)n1

{"conformer": "1", "shape": "H8-O1-C2-C3 -180°", "delta_e_kcal_per_mol": 0.00}
{"conformer": "2", "shape": "H8-O1-C2-C3 1°", "delta_e_kcal_per_mol": 3.54}

Oc1c[nH]c(O)n1

{"conformer": "1", "shape": "H8-O1-C2-C3 180°; N4-C5-O6-H11 180°", "delta_e_kcal_per_mol": 0.00}
{"conformer": "2", "shape": "H8-O1-C2-C3 0°; N4-C5-O6-H11 180°", "delta_e_kcal_per_mol": 2.90}
{"conformer": "3", "shape": "H8-O1-C2-C3 179°; N4-C5-O6-H11 1°", "delta_e_kcal_per_mol": 5.85}